Enthalpies of homolysis (computed, gas phase, 298.15 K, some bonds left out, ±0.5 kcal/mol):

**CC(CO)C1OCCCS1**

bond: radicals formed | enthalpy of homolysis (kcal/mol)
O-H: CC(C[O])C1OCCCS1 + hydrogen atom, [H] | 105.6
C-H: [CH2]C(CO)C1OCCCS1 + hydrogen atom, [H] | 101.6
C-H: CC(CO)C1OC[CH]CS1 + hydrogen atom, [H] | 100.6
C-H: C[C](CO)C1OCCCS1 + hydrogen atom, [H] | 97.5
C-O: [CH2]C(C)C1OCCCS1 + hydroxyl radical, [OH] | 96.0
C-H: CC(CO)C1OCC[CH]S1 + hydrogen atom, [H] | 94.1
C-H: CC([CH]O)C1OCCCS1 + hydrogen atom, [H] | 93.7
C-H: CC(CO)[C]1OCCCS1 + hydrogen atom, [H] | 91.8
C-C: methyl radical, [CH3] + OC[CH]C1OCCCS1 | 90.1
C-C: C[CH]C1OCCCS1 + [CH2]O | 86.6
C-C: C[CH]CO + [CH]1OCCCS1 | 84.8

**CSC1CC(C(C)=O)CCC1=O**

C-H: CSC1CC(C(C)=O)[CH]CC1=O + hydrogen atom, [H] | 99.1
C-H: CSC1[CH]C(C(C)=O)CCC1=O + hydrogen atom, [H] | 98.3
C-H: [CH2]C(=O)C1CCC(=O)C(SC)C1 + hydrogen atom, [H] | 96.0
C-H: [CH2]SC1CC(C(C)=O)CCC1=O + hydrogen atom, [H] | 94.5
C-H: CSC1CC(C(C)=O)C[CH]C1=O + hydrogen atom, [H] | 93.7
C-H: CSC1C[C](C(C)=O)CCC1=O + hydrogen atom, [H] | 91.7
C-C: CSC1CC([C]=O)CCC1=O + methyl radical, [CH3] | 84.7
C-H: CS[C]1CC(C(C)=O)CCC1=O + hydrogen atom, [H] | 83.6
C-C: CSC1C[CH]CCC1=O + acetyl radical, C[C]=O | 82.4
C-S: methyl radical, [CH3] + CC(=O)C1CCC(=O)C([S])C1 | 75.5
C-S: C[S] + CC(=O)C1C[CH]C(=O)CC1 | 66.6

**COC(=O)C(CSC)C(=O)NCC(F)(F)F**

C-F: COC(=O)C(CSC)C(=O)NC[C](F)F + fluorine atom, [F] | 128.1
N-H: COC(=O)C(CSC)C(=O)[N]CC(F)(F)F + hydrogen atom, [H] | 111.1
C-O: methoxy radical, C[O] + CSCC([C]=O)C(=O)NCC(F)(F)F | 102.6
C-N: COC(=O)C([C]=O)CSC + [NH]CC(F)(F)F | 100.8
C-H: [CH2]OC(=O)C(CSC)C(=O)NCC(F)(F)F + hydrogen atom, [H] | 100.2
C-N: COC(=O)C(CSC)C([NH])=O + [CH2]C(F)(F)F | 99.8
C-H: COC(=O)C(CSC)C(=O)N[CH]C(F)(F)F + hydrogen atom, [H] | 97.1
C-H: [CH2]SCC(C(=O)NCC(F)(F)F)C(=O)OC + hydrogen atom, [H] | 94.4
C-H: COC(=O)C([CH]SC)C(=O)NCC(F)(F)F + hydrogen atom, [H] | 93.0
C-C: [CH2]NC(=O)C(CSC)C(=O)OC + F[C](F)F | 92.6
C-H: COC(=O)[C](CSC)C(=O)NCC(F)(F)F + hydrogen atom, [H] | 85.3
C-C: CO[C]=O + CSC[CH]C(=O)NCC(F)(F)F | 85.0
C-C: COC(=O)[CH]CSC + O=[C]NCC(F)(F)F | 80.6
C-O: methyl radical, [CH3] + CSCC(C([O])=O)C(=O)NCC(F)(F)F | 78.4
C-S: COC(=O)C(C[S])C(=O)NCC(F)(F)F + methyl radical, [CH3] | 73.6
C-C: COC(=O)[CH]C(=O)NCC(F)(F)F + [CH2]SC | 73.3
C-S: [CH2]C(C(=O)NCC(F)(F)F)C(=O)OC + C[S] | 73.2

**CC(=O)NC1CCCC(C#N)O1**

C-C: CC(=O)NC1CCC[CH]O1 + [C]#N | 114.3
N-H: CC(=O)[N]C1CCCC(C#N)O1 + hydrogen atom, [H] | 109.0
C-H: CC(=O)NC1CC[CH]C(C#N)O1 + hydrogen atom, [H] | 101.2
C-H: CC(=O)NC1[CH]CCC(C#N)O1 + hydrogen atom, [H] | 100.4
C-H: CC(=O)NC1C[CH]CC(C#N)O1 + hydrogen atom, [H] | 98.8
C-H: [CH2]C(=O)NC1CCCC(C#N)O1 + hydrogen atom, [H] | 98.7
C-N: CC([NH])=O + N#CC1CCC[CH]O1 | 96.5
C-N: acetyl radical, C[C]=O + N#CC1CCCC([NH])O1 | 94.3
C-H: CC(=O)N[C]1CCCC(C#N)O1 + hydrogen atom, [H] | 94.0
C-C: methyl radical, [CH3] + N#CC1CCCC(N[C]=O)O1 | 89.1
C-H: CC(=O)NC1CCC[C](C#N)O1 + hydrogen atom, [H] | 88.3

**CS(=O)(=O)CCc1cccc(F)c1**

C-F: CS(=O)(=O)CCc1c[c]ccc1 + fluorine atom, [F] | 126.4
C-H: CS(=O)(=O)CCc1cc[c]c(F)c1 + hydrogen atom, [H] | 115.6
C-H: CS(=O)(=O)CCc1[c]c(F)ccc1 + hydrogen atom, [H] | 115.0
C-H: CS(=O)(=O)CCc1[c]ccc(F)c1 + hydrogen atom, [H] | 113.6
C-H: CS(=O)(=O)CCc1c[c]cc(F)c1 + hydrogen atom, [H] | 113.2
C-H: [CH2]S(=O)(=O)CCc1cccc(F)c1 + hydrogen atom, [H] | 104.6
C-C: [CH2]CS(C)(=O)=O + Fc1c[c]ccc1 | 103.0
C-H: CS(=O)(=O)[CH]Cc1cccc(F)c1 + hydrogen atom, [H] | 100.6
C-H: CS(=O)(=O)C[CH]c1cccc(F)c1 + hydrogen atom, [H] | 88.0
C-C: [CH2]S(C)(=O)=O + [CH2]c1cccc(F)c1 | 81.4
C-S: C[S](=O)=O + [CH2]Cc1cccc(F)c1 | 73.3
C-S: methyl radical, [CH3] + O=[S](=O)CCc1cccc(F)c1 | 72.1

**C=Cc1ccc(SC)nc1**

C-C: vinyl radical, [CH]=C + CSc1cc[c]cn1 | 117.6
C-H: C=Cc1c[c]c(SC)nc1 + hydrogen atom, [H] | 113.4
C-H: C=Cc1[c]cc(SC)nc1 + hydrogen atom, [H] | 111.7
C-H: [CH]=Cc1ccc(SC)nc1 + hydrogen atom, [H] | 111.0
C-H: C=Cc1[c]nc(SC)cc1 + hydrogen atom, [H] | 107.1
C-H: C=[C]c1ccc(SC)nc1 + hydrogen atom, [H] | 103.2
C-H: [CH2]Sc1ccc(C=C)cn1 + hydrogen atom, [H] | 94.5
C-S: C=Cc1cc[c]nc1 + C[S] | 85.0
C-S: C=Cc1ccc([S])nc1 + methyl radical, [CH3] | 73.0